Computed reaction thermochemistry (gas phase, 298.15 K, ±0.03 eV)

reaction	ΔH (eV)	Gibbs energy of reaction (eV)
CN(CC(=O)O)C(=O)CCO + O ⇌ CNCC(=O)O + O=C(O)CCO	0.279	0.213
CN(CC(=O)O)C(=O)CCO + ClCl ⇌ CN(CC(=O)O)C(=O)C(Cl)CO + Cl	-1.174	-1.145
CN(CC(=O)O)C(=O)CCO ⇌ CN(C)C(=O)CCO + O=C=O	-0.264	-0.764
CN(CC(=O)O)C(=O)CCO + C ⇌ CCCO + CN(C=O)CC(=O)O	0.444	0.313
CN(CC(=O)O)C(=O)CCO + C ⇌ CCC(=O)N(C)CC(=O)O + CO	0.377	0.272
CN(CC(=O)O)C(=O)CCO + ClCl ⇌ CN(CC(=O)O)C(=O)CC(O)Cl + Cl	-1.412	-1.358
CN(CC(=O)O)C(=O)CCO + CN ⇌ CNC(=O)CN(C)C(=O)CCO + O	-0.376	-0.348
CN(CC(=O)O)C(=O)CCO + CO ⇌ COC(=O)CN(C)C(=O)CCO + O	-0.225	-0.169
CC(C)(C)C1CCN(S)CC1 + ClCl ⇌ CC(C)(C)C1CCN(S)CC1Cl + Cl	-1.241	-1.193
CC(C)(C)C1CCN(S)CC1 + ClCl ⇌ CC(C)(C)C1(Cl)CCN(S)CC1 + Cl	-1.372	-1.320
CC(C)(C)C1CCN(S)CC1 + C ⇌ CC(C)C + CC1CCN(S)CC1	0.296	0.197
CCC1CN([N+](=O)[O-])CCO1 + C ⇌ CC + CC1CN([N+](=O)[O-])CCO1	0.114	0.080
CCC1CN([N+](=O)[O-])CCO1 + ClCl ⇌ CCC1(Cl)CN([N+](=O)[O-])CCO1 + Cl	-1.410	-1.367
CCC1CN([N+](=O)[O-])CCO1 + ClCl ⇌ CCC1OCCN([N+](=O)[O-])C1Cl + Cl	-1.082	-1.060
CSCSSCc1ccc(N)cc1 + O[N+](=O)[O-] ⇌ CSCSSCc1ccc(N)cc1[N+](=O)[O-] + O	-1.222	-1.140
CSCSSCc1ccc(N)cc1 + ClCl ⇌ Nc1ccc(CSSCSCCl)cc1 + Cl	-1.201	-1.145
CSCSSCc1ccc(N)cc1 + OO ⇌ CS(=O)CSSCc1ccc(N)cc1 + O	-2.246	-2.155
CSCSSCc1ccc(N)cc1 + O[N+](=O)[O-] ⇌ CSCSSCc1ccc(N)c([N+](=O)[O-])c1 + O	-1.428	-1.333
CSCSSCc1ccc(N)cc1 + C ⇌ CSCSSC + Cc1ccc(N)cc1	0.273	0.109
CSCSSCc1ccc(N)cc1 + ClCl ⇌ CSCSSCc1ccc(N)c(Cl)c1 + Cl	-1.316	-1.276
CSCSSCc1ccc(N)cc1 + ClCl ⇌ CSC(Cl)SSCc1ccc(N)cc1 + Cl	-1.198	-1.153
CSCSSCc1ccc(N)cc1 + ClCl ⇌ CSCSSCc1ccc(N)cc1Cl + Cl	-1.293	-1.256
COc1ccc(CNC(=O)CC(C)(C)C)cc1 + ClCl ⇌ COc1ccc(CNC(=O)CC(C)(C)CCl)cc1 + Cl	-1.268	-1.234
COc1ccc(CNC(=O)CC(C)(C)C)cc1 + O ⇌ CC(C)(C)CC(=O)O + COc1ccc(CN)cc1	0.328	0.202
COc1ccc(CNC(=O)CC(C)(C)C)cc1 + ClCl ⇌ COc1ccc(CNC(=O)CC(C)(C)C)c(Cl)c1 + Cl	-1.350	-1.312
COc1ccc(CNC(=O)CC(C)(C)C)cc1 + C ⇌ CCC(C)(C)C + COc1ccc(CNC=O)cc1	0.442	0.281
COc1ccc(CNC(=O)CC(C)(C)C)cc1 + C ⇌ CNC(=O)CC(C)(C)C + COc1ccc(C)cc1	0.236	0.017
COc1ccc(CNC(=O)CC(C)(C)C)cc1 + ClCl ⇌ COc1ccc(CNC(=O)CC(C)(C)C)cc1Cl + Cl	-1.138	-1.119
COc1ccc(CNC(=O)CC(C)(C)C)cc1 + O[N+](=O)[O-] ⇌ COc1ccc(CNC(=O)CC(C)(C)C)cc1[N+](=O)[O-] + O	-1.098	-1.026
COc1ccc(CNC(=O)CC(C)(C)C)cc1 + ClCl ⇌ COc1ccc(C(Cl)NC(=O)CC(C)(C)C)cc1 + Cl	-1.265	-1.248
CC(=O)NCC(=O)COC(C)=O + ClCl ⇌ CC(=O)NC(Cl)C(=O)COC(C)=O + Cl	-1.204	-1.170
CC(=O)NCC(=O)COC(C)=O + [H][H] ⇌ CC(=O)NCC(O)COC(C)=O	-0.789	-0.380
CC(=O)NCC(=O)COC(C)=O + O ⇌ CC(=O)O + CC(=O)OCC(=O)CN	0.260	0.188
CC(=O)NCC(=O)COC(C)=O + CO ⇌ COC(O)(CNC(C)=O)COC(C)=O	-0.494	0.107
CC(=O)NCC(=O)COC(C)=O + ClCl ⇌ CC(=O)NCC(=O)COC(=O)CCl + Cl	-0.975	-0.869
CC(=O)NCC(=O)COC(C)=O + CN ⇌ CN=C(CNC(C)=O)COC(C)=O + O	-0.036	0.026
CC(=O)NCC(=O)COC(C)=O + C#N ⇌ CC(=O)NCC(O)(C#N)COC(C)=O	-0.614	-0.094
CC(=O)NCC(=O)COC(C)=O + C ⇌ CC + CC(=O)NCC(=O)COC=O	0.461	0.446